## Conformers, calculated (isolated molecules, atoms numbered as in the SMILES, hydrogens last, ±0.004 eV)

### C[S@@](=O)[C@@H](CBr)CC=O

conformer: shape | energy above the lowest (eV)
1: C1-S2-C4-C5 173°; S2-C4-C5-Br6 -173°; S2-C4-C7-C8 101°; C4-C7-C8-O9 -2° | 0.000
2: C1-S2-C4-C5 59°; S2-C4-C5-Br6 56°; S2-C4-C7-C8 163°; C4-C7-C8-O9 -1° | 0.038
3: C1-S2-C4-C5 161°; S2-C4-C5-Br6 -70°; S2-C4-C7-C8 166°; C4-C7-C8-O9 -2° | 0.081
4: C1-S2-C4-C5 -44°; S2-C4-C5-Br6 -164°; S2-C4-C7-C8 -82°; C4-C7-C8-O9 5° | 0.125

### C[S@@](=O)[C@H](CBr)CC=O

1: C1-S2-C4-C5 -82°; S2-C4-C5-Br6 172°; S2-C4-C7-C8 -75°; C4-C7-C8-O9 -4° | 0.000
2: C1-S2-C4-C5 72°; S2-C4-C5-Br6 -89°; S2-C4-C7-C8 -158°; C4-C7-C8-O9 2° | 0.033
3: C1-S2-C4-C5 53°; S2-C4-C5-Br6 51°; S2-C4-C7-C8 -155°; C4-C7-C8-O9 -1° | 0.036
4: C1-S2-C4-C5 -161°; S2-C4-C5-Br6 -69°; S2-C4-C7-C8 -103°; C4-C7-C8-O9 1° | 0.041
5: C1-S2-C4-C5 65°; S2-C4-C5-Br6 166°; S2-C4-C7-C8 93°; C4-C7-C8-O9 -13° | 0.068